Bonds broken and formed (computed, gas phase, 298.15 K, bond dissociation enthalpies in kcal/mol, from a machine-learned potential, ±0.5 kcal/mol)

C=CCOC(=O)C(O)OC + Cl (hydrogen chloride) → C=CCOC(=O)C(O)OCCl + [H][H] (hydrogen)
Broken: C-H in C=CCOC(=O)C(O)OC 97.7, Cl-H in Cl (hydrogen chloride) 103.0
Formed: C-Cl in C=CCOC(=O)C(O)OCCl 84.0, H-H in [H][H] (hydrogen) 104.1
ΔH = 200.7 - 188.1 = 12.6 kcal/mol